Reaction enthalpies from bond strengths (calculated, gas phase, 298.15 K, bond dissociation enthalpies in kcal/mol, ±0.5 kcal/mol)

CCC(=O)NCCN + O -> NO + CCNC(=O)CC
Broken: N-C in CCC(=O)NCCN 87.9, O-H in O 118.6
Formed: N-O in NO 63.6, C-H in CCNC(=O)CC 102.2
ΔH = 206.5 - 165.8 = 40.7 kcal/mol